Calculated reaction enthalpies from bond strengths (isolated molecules, 298.15 K, bond dissociation enthalpies in kJ/mol, machine-learned potential, ±2 kJ/mol)

CCCC#CCCN + ClCl → NCCC#CCCCCl + Cl
Broken: C-H in CCCC#CCCN 424.2, Cl-Cl in ClCl 242.0
Formed: C-Cl in NCCC#CCCCCl 360.0, H-Cl in Cl 431.1
ΔH = 666.2 - 791.1 = -124.9 kJ/mol

CCCC#CC[N+](=O)[O-] + N → CCCC#CN + C[N+](=O)[O-]
Broken: C-C in CCCC#CC[N+](=O)[O-] 505.1, N-H in N 448.6
Formed: C-N in CCCC#CN 497.3, C-H in C[N+](=O)[O-] 422.7
ΔH = 953.7 - 920.0 = 33.7 kJ/mol